# Computed vibrations (isolated molecules, harmonic)

## C=C[C@@]1(C#N)CCO[C@@H](N[C@@](C)(C=O)Nc2ccsn2)NC1, C14H19N5O2S

Harmonic vibrations (cm^-1): 16, 39, 47, 55, 81, 83, 92, 110, 135, 163, 164, 187, 193, 213, 235, 249, 269, 286, 299, 306, 333, 355, 368, 392, 402, 435, 463, 468, 484, 507, 554, 563, 582, 614, 620, 641, 648, 661, 686, 691, 714, 741, 762, 797, 832, 855, 871, 886, 890, 912, 931, 941, 953, 965, 972, 1001, 1002, 1022, 1024, 1034, 1063, 1089, 1103, 1119, 1141, 1167, 1202, 1205, 1231, 1235, 1240, 1282, 1289, 1300, 1324, 1346, 1357, 1370, 1383, 1392, 1403, 1404, 1413, 1426, 1435, 1457, 1478, 1488, 1496, 1506, 1509, 1518, 1530, 1536, 1590, 1692, 1781, 2277, 2990, 3021, 3034, 3046, 3050, 3050, 3095, 3104, 3107, 3133, 3145, 3153, 3167, 3227, 3250, 3253, 3504, 3586, 3607
Zero-point energy: 207.4 kcal/mol
Entropy at 298.15 K (vibrations below 60 cm^-1 counted as 60): 633.5 J/(mol K)
Rotational constants (GHz): 0.755, 0.113, 0.109

## C=C[C@@]1(C#N)CCO[C@@H](N[C@](C)(C=O)Nc2ccsn2)NC1, C14H19N5O2S

Harmonic vibrations (cm^-1): 11, 32, 44, 57, 72, 87, 112, 120, 145, 158, 182, 194, 212, 230, 239, 259, 277, 283, 300, 316, 341, 352, 383, 408, 424, 449, 462, 481, 506, 523, 552, 561, 574, 584, 633, 658, 672, 683, 691, 707, 738, 746, 764, 802, 825, 853, 864, 870, 885, 911, 928, 948, 954, 961, 979, 1004, 1012, 1016, 1022, 1031, 1067, 1089, 1120, 1138, 1150, 1154, 1161, 1196, 1215, 1227, 1240, 1269, 1286, 1299, 1315, 1334, 1374, 1384, 1390, 1398, 1400, 1403, 1416, 1433, 1440, 1456, 1480, 1486, 1492, 1495, 1507, 1517, 1524, 1554, 1593, 1689, 1761, 2283, 2987, 3006, 3014, 3050, 3057, 3079, 3092, 3108, 3134, 3138, 3144, 3149, 3159, 3223, 3246, 3249, 3510, 3580, 3589
Zero-point energy: 207.8 kcal/mol
Entropy at 298.15 K (vibrations below 60 cm^-1 counted as 60): 625.4 J/(mol K)
Rotational constants (GHz): 0.459, 0.174, 0.150

## CC(C)(C)C(=O)c1csnn1, C7H10N2OS

Harmonic vibrations (cm^-1): 40, 78, 148, 152, 200, 248, 253, 260, 292, 303, 354, 376, 404, 510, 523, 558, 624, 652, 765, 771, 832, 843, 910, 927, 958, 962, 971, 1024, 1051, 1060, 1156, 1243, 1261, 1295, 1306, 1336, 1398, 1404, 1430, 1484, 1489, 1492, 1497, 1511, 1512, 1532, 1731, 3035, 3036, 3044, 3106, 3107, 3123, 3131, 3142, 3144, 3269
Zero-point energy: 103.3 kcal/mol
Entropy at 298.15 K (vibrations below 60 cm^-1 counted as 60): 432.5 J/(mol K)
Rotational constants (GHz): 2.173, 0.608, 0.530

## N#C[C@@H]1CCC[C@H](C[C@@H]2CCCCS2)C1, C13H21NS

Harmonic vibrations (cm^-1): 31, 53, 56, 94, 119, 130, 151, 210, 228, 252, 267, 284, 324, 374, 383, 392, 425, 452, 461, 524, 546, 570, 584, 654, 690, 783, 793, 840, 848, 861, 892, 912, 930, 942, 958, 970, 982, 1015, 1044, 1062, 1071, 1072, 1097, 1119, 1124, 1133, 1138, 1147, 1166, 1196, 1206, 1236, 1255, 1268, 1289, 1292, 1306, 1311, 1318, 1328, 1333, 1353, 1356, 1370, 1378, 1382, 1386, 1396, 1401, 1407, 1414, 1476, 1485, 1487, 1490, 1491, 1496, 1499, 1508, 1511, 2288, 2997, 3002, 3011, 3024, 3024, 3027, 3031, 3034, 3036, 3044, 3044, 3049, 3057, 3065, 3077, 3080, 3085, 3086, 3093, 3098, 3110
Zero-point energy: 201.8 kcal/mol
Entropy at 298.15 K (vibrations below 60 cm^-1 counted as 60): 511.7 J/(mol K)
Rotational constants (GHz): 1.372, 0.218, 0.212